Electron affinities of radicals (calculated, isolated molecules, 298.15 K, from a machine-learned potential, ±2 kJ/mol)

| radical | anion | electron affinity (kJ/mol) |
| --- | --- | --- |
| C[CH]C(=O)NCC1CC1 | C[CH-]C(=O)NCC1CC1 | 127.7 |
| CCC(=O)[N]CC1CC1 | CCC(=O)[N-]CC1CC1 | 261.2 |